# Bonds broken and formed (computed, gas phase, 298.15 K, bond dissociation enthalpies in kJ/mol, ±2 kJ/mol)

Nc1ccc(C[SiH2]F)cc1 + ClCl (chlorine) → Cl (hydrogen chloride) + Nc1ccc(C[SiH2]F)cc1Cl
Broken: H-C in Nc1ccc(C[SiH2]F)cc1 474, Cl-Cl in ClCl (chlorine) 242
Formed: H-Cl in Cl (hydrogen chloride) 431, C-Cl in Nc1ccc(C[SiH2]F)cc1Cl 412
ΔH = 716 - 843 = -127 kJ/mol